Calculated conformers (isolated molecules, atoms numbered as in the SMILES, hydrogens last, machine-learned potential, ±0.1 kcal/mol)

**CC(=O)O/C=C\[C@H]1C[C@H]1c1ccc(Cl)cc1**

| conformer | shape | ΔE (kcal/mol) |
| --- | --- | --- |
| 1 | C1-C2-O4-C5 180°; C2-O4-C5-C6 179°; C5-C6-C7-C8 148°; C8-C9-C10-C11 -36° | 0.00 |
| 2 | C1-C2-O4-C5 179°; C2-O4-C5-C6 -179°; C5-C6-C7-C8 144°; C8-C9-C10-C11 145° | 0.01 |
| 3 | C1-C2-O4-C5 179°; C2-O4-C5-C6 -169°; C5-C6-C7-C8 -20°; C8-C9-C10-C11 -53° | 1.13 |

**CC(=O)O/C=C/[C@H]1C[C@H]1c1ccco1**

| conformer | shape | ΔE (kcal/mol) |
| --- | --- | --- |
| 1 | C1-C2-O4-C5 -180°; C2-O4-C5-C6 176°; C5-C6-C7-C8 19°; C8-C9-C10-C11 -21° | 0.00 |
| 2 | C1-C2-O4-C5 -179°; C2-O4-C5-C6 178°; C5-C6-C7-C8 21°; C8-C9-C10-C11 -22° | 0.01 |
| 3 | C1-C2-O4-C5 177°; C2-O4-C5-C6 -180°; C5-C6-C7-C8 -112°; C8-C9-C10-C11 -16° | 0.67 |
| 4 | C1-C2-O4-C5 -178°; C2-O4-C5-C6 -179°; C5-C6-C7-C8 21°; C8-C9-C10-C11 -176° | 0.69 |

**CC(=O)O/C=C/[C@H]1C[C@@H]1c1ccco1**

| conformer | shape | ΔE (kcal/mol) |
| --- | --- | --- |
| 1 | C1-C2-O4-C5 -178°; C2-O4-C5-C6 -175°; C5-C6-C7-C8 -97°; C8-C9-C10-C11 148° | 0.00 |
| 2 | C1-C2-O4-C5 -180°; C2-O4-C5-C6 -179°; C5-C6-C7-C8 24°; C8-C9-C10-C11 16° | 0.12 |
| 3 | C1-C2-O4-C5 -180°; C2-O4-C5-C6 -176°; C5-C6-C7-C8 -98°; C8-C9-C10-C11 19° | 0.56 |
| 4 | C1-C2-O4-C5 -179°; C2-O4-C5-C6 177°; C5-C6-C7-C8 25°; C8-C9-C10-C11 -88° | 0.57 |
| 5 | C1-C2-O4-C5 179°; C2-O4-C5-C6 -44°; C5-C6-C7-C8 -100°; C8-C9-C10-C11 17° | 3.95 |